## Reaction energies, computed (isolated molecules, 298.15 K, ±3 kJ/mol)

reaction: type, heat of reaction (kJ/mol), Gibbs energy of reaction (kJ/mol)
- O=Cc1ccc(F)cn1 + chlorine (ClCl) = O=Cc1ccc(F)c(Cl)n1 + hydrogen chloride (Cl): chlorination of the aromatic ring, -117.3, -115.2
- O=Cc1ccc(F)cn1 + hydrogen cyanide (C#N) = N#CC(O)c1ccc(F)cn1: addition of hydrogen cyanide to the carbonyl group, -47.3, -1.1
- O=Cc1ccc(F)cn1 + hydroxylamine (NO) = ON=Cc1ccc(F)cn1 + water (O): oxime formation, -55.4, -50.2
- O=Cc1ccc(F)cn1 + methanol (CO) = COC(O)c1ccc(F)cn1: addition of methanol to the carbonyl group, -44.6, 8.6
- O=Cc1ccc(F)cn1 + water (O) = OC(O)c1ccc(F)cn1: hydration of the carbonyl group, -23.1, 23.8
- O=Cc1ccc(F)cn1 + nitric acid (O[N+](=O)[O-]) = O=Cc1ncc(F)cc1[N+](=O)[O-] + water (O): nitration of the aromatic ring with nitric acid, -78.1, -73.1
- O=Cc1ccc(F)cn1 + methylamine (CN) = CN=Cc1ccc(F)cn1 + water (O): imine formation with methylamine, -26.5, -21.4
- C#CCC(O)=CC(=C)C + 1,3-butadiene (C=CC=C) = C#CCC1(O)CC=CCC1C(=C)C: Diels-Alder reaction with 1,3-butadiene, -146.7, -82.9
- C#CCC(O)=CC(=C)C + hydrogen ([H][H]) = C=CCC(O)=CC(=C)C: hydrogenation of the C#C bond to C=C, -169.4, -132.9
- C#CCC(O)=CC(=C)C + chlorine (ClCl) = C#CCC(O)=CC(=C)CCl + hydrogen chloride (Cl): chlorination of a saturated carbon, -114.4, -109.5
- C#CCC(O)=CC(=C)C + water (O) = C#CCC(O)(O)CC(=C)C: addition of water to the C=C bond, -61.2, -11.9
- C#CCC(O)=CC(=C)C + hydrogen bromide (Br) = C#CCC(O)=CC(C)CBr: addition of hydrogen bromide to the C=C bond, -50.2, -5.9
- C#CCC(O)=CC(=C)C + hydrogen ([H][H]) = C#CCC(O)=CC(C)C: hydrogenation of the C=C bond, -103.7, -68.7
- C#CCC(O)=CC(=C)C + hydrogen bromide (Br) = C#CCC(O)(Br)CC(=C)C: addition of hydrogen bromide to the C=C bond, -57.8, -11.2
- C#CCC(O)=CC(=C)C + hydrogen chloride (Cl) = C#CCC(O)C(Cl)C(=C)C: addition of hydrogen chloride to the C=C bond, -35.4, 10.4
- CCc1cscc1Br + chlorine (ClCl) = CC(Cl)c1cscc1Br + hydrogen chloride (Cl): chlorination of a saturated carbon, -122.8, -119.4
- CCc1cscc1Br + chlorine (ClCl) = CCc1csc(Cl)c1Br + hydrogen chloride (Cl): chlorination of the aromatic ring, -104.1, -102.2
- CCc1cscc1Br + nitric acid (O[N+](=O)[O-]) = CCc1c(Br)csc1[N+](=O)[O-] + water (O): nitration of the aromatic ring with nitric acid, -107.5, -101.1
- CCc1cscc1Br + nitric acid (O[N+](=O)[O-]) = CCc1csc([N+](=O)[O-])c1Br + water (O): nitration of the aromatic ring with nitric acid, -95.2, -89.0
- CCc1cscc1Br + chlorine (ClCl) = CCc1c(Br)csc1Cl + hydrogen chloride (Cl): chlorination of the aromatic ring, -108.3, -106.9
- CCc1cscc1Br + methane (C) = ethane (CC) + Cc1cscc1Br: exchange of groups with methane, 10.5, 6.3
- CCc1cscc1Br + chlorine (ClCl) = ClCCc1cscc1Br + hydrogen chloride (Cl): chlorination of a saturated carbon, -119.9, -116.8
- CCc1cscc1Br + hydrogen chloride (Cl) = CCc1cscc1Cl + hydrogen bromide (Br): exchange of bromine for chlorine, 6.2, 6.1
- ClN1CCCC1 + chlorine (ClCl) = ClC1CCCN1Cl + hydrogen chloride (Cl): chlorination of a saturated carbon, -137.9, -135.1
- ClN1CCCC1 + chlorine (ClCl) = ClC1CCN(Cl)C1 + hydrogen chloride (Cl): chlorination of a saturated carbon, -123.0, -120.0
- C#CCC1COOC1 + chlorine (ClCl) = C#CCC1COOC1Cl + hydrogen chloride (Cl): chlorination of a saturated carbon, -133.0, -131.2
- C#CCC1COOC1 + methane (C) = propyne (C#CC) + CC1COOC1: exchange of groups with methane, 8.7, 3.8
- C#CCC1COOC1 + chlorine (ClCl) = C#CCC1(Cl)COOC1 + hydrogen chloride (Cl): chlorination of a saturated carbon, -121.3, -117.3
- C#CCC1COOC1 + hydrogen ([H][H]) = C=CCC1COOC1: hydrogenation of the C#C bond to C=C, -166.4, -127.7
- C#CCC1COOC1 + methane (C) = acetylene (C#C) + CCC1COOC1: exchange of groups with methane, 29.9, 30.3
- CSC=CC(=O)O + methylamine (CN) = CNC(=O)C=CSC + water (O): condensation of the acid with methylamine, -26.3, -25.4
- CSC=CC(=O)O + bromine (BrBr) = CSC(Br)C(Br)C(=O)O: addition of bromine to the C=C bond, -80.3, -30.1
- CSC=CC(=O)O + hydrogen ([H][H]) = CSCCC(=O)O: hydrogenation of the C=C bond, -106.6, -70.9
- CSC=CC(=O)O + water (O) = CSC(O)CC(=O)O: addition of water to the C=C bond, -38.9, 10.6
- CSC=CC(=O)O + hydrogen chloride (Cl) = CSCC(Cl)C(=O)O: addition of hydrogen chloride to the C=C bond, -32.1, 13.8
- CSC=CC(=O)O + 1,3-butadiene (C=CC=C) = CSC1CC=CCC1C(=O)O: Diels-Alder reaction with 1,3-butadiene, -151.4, -86.4
- CC(F)S + methane (C) = ethane (CC) + FCS: exchange of groups with methane, 30.9, 27.4
- CC(F)S + chlorine (ClCl) = FC(S)CCl + hydrogen chloride (Cl): chlorination of a saturated carbon, -107.5, -104.5
- CC(F)S + chlorine (ClCl) = CC(F)(S)Cl + hydrogen chloride (Cl): chlorination of a saturated carbon, -119.9, -116.8
- O=C(O)NC1CCC1 + hydrogen ([H][H]) = CCC(C)NC(=O)O: opening of the four-membered ring with hydrogen, -147.9, -117.4
- O=C(O)NC1CCC1 + chlorine (ClCl) = O=C(O)NC1CCC1Cl + hydrogen chloride (Cl): chlorination of a saturated carbon, -128.4, -125.9
- O=C(O)NC1CCC1 + methanol (CO) = COC(=O)NC1CCC1 + water (O): esterification with methanol, -17.1, -12.6
- O=C(O)NC1CCC1 + hydrogen ([H][H]) = CCCCNC(=O)O: opening of the four-membered ring with hydrogen, -136.5, -105.1
- O=C(O)NC1CCC1 + water (O) = aminocyclobutane (NC1CCC1) + O=C(O)O: hydrolysis of the C(=O)-N bond, 37.9, 36.4
- O=C(O)NC1CCC1 + methylamine (CN) = CNC(=O)NC1CCC1 + water (O): condensation of the acid with methylamine, -10.2, -6.7
- O=C(O)NC1CCC1 + chlorine (ClCl) = O=C(O)NC1CC(Cl)C1 + hydrogen chloride (Cl): chlorination of a saturated carbon, -129.8, -127.8